Calculated interaction energies (isolated molecules, molecules kept rigid in the shapes that they have in contact, zero with the same shapes far apart, ±0.004 eV):

**CN(C)/C=C/F and hydrogen sulfide (S), N···S**

| distance (Å) | interaction energy (eV) |
| --- | --- |
| 3.09 | -0.074 |
| 3.29 | -0.156 |
| 3.49 | -0.175 |
| 3.69 | -0.164 |
| 3.89 | -0.142 |
| 4.19 | -0.107 |
| 4.49 | -0.078 |
| 4.99 | -0.045 |
| 5.49 | -0.027 |
| 6.49 | -0.011 |
| 7.49 | -0.006 |
| 9.49 | -0.002 |

**COC(=O)CP and hydrogen bromide (Br), O···Br**

| distance (Å) | interaction energy (eV) |
| --- | --- |
| 2.86 | -0.134 |
| 3.06 | -0.276 |
| 3.26 | -0.308 |
| 3.46 | -0.289 |
| 3.66 | -0.252 |
| 3.96 | -0.191 |
| 4.26 | -0.139 |
| 4.76 | -0.080 |
| 5.26 | -0.047 |
| 6.26 | -0.018 |
| 7.26 | -0.009 |
| 9.26 | -0.003 |

**C/N=N/COC and acetamide (CC(N)=O), N···H**

| distance (Å) | interaction energy (eV) |
| --- | --- |
| 1.70 | -0.218 |
| 1.90 | -0.358 |
| 2.10 | -0.390 |
| 2.30 | -0.371 |
| 2.50 | -0.330 |
| 2.80 | -0.263 |
| 3.10 | -0.203 |
| 3.60 | -0.130 |
| 4.10 | -0.084 |
| 5.10 | -0.039 |
| 6.10 | -0.020 |
| 8.10 | -0.008 |

**hydrogen chloride (Cl) and formamide (NC=O), Cl···O**

| distance (Å) | interaction energy (eV) |
| --- | --- |
| 2.64 | -0.111 |
| 2.84 | -0.317 |
| 3.04 | -0.361 |
| 3.24 | -0.338 |
| 3.44 | -0.290 |
| 3.74 | -0.217 |
| 4.04 | -0.158 |
| 4.54 | -0.094 |
| 5.04 | -0.059 |
| 6.04 | -0.027 |
| 7.04 | -0.014 |
| 9.04 | -0.006 |